Bond dissociation enthalpy by substituent, calculated (isolated molecules, 298.15 K, machine-learned potential, ±2 kJ/mol)

| substituent | molecule | product | bond dissociation enthalpy (kJ/mol) |
| --- | --- | --- | --- |
| vinyl | C=CCC(N)CBr | [CH2]C=C + N[CH]CBr | 266.0 |
| phenyl | NC(CBr)Cc1ccccc1 | N[CH]CBr + [CH2]c1ccccc1 | 277.1 |
| ethynyl | C#CCC(N)CBr | C#C[CH2] + N[CH]CBr | 280.4 |
| dimethylamino | CN(C)CC(N)CBr | [CH2]N(C)C + N[CH]CBr | 292.8 |
| methylthio | CSCC(N)CBr | [CH2]SC + N[CH]CBr | 295.1 |
| formyl | NC(CBr)CC=O | N[CH]CBr + [CH2]C=O | 297.0 |
| amino | NCC(N)CBr | [CH2]N + N[CH]CBr | 297.5 |
| cyano | N#CCC(N)CBr | [CH2]C#N + N[CH]CBr | 297.7 |
| mercapto | NC(CS)CBr | N[CH]CBr + [CH2]S | 301.7 |
| acetamido | CC(=O)NCC(N)CBr | [CH2]NC(C)=O + N[CH]CBr | 302.1 |
| acetyl | CC(=O)CC(N)CBr | [CH2]C(C)=O + N[CH]CBr | 304.4 |
| carboxy | NC(CBr)CC(=O)O | N[CH]CBr + [CH2]C(=O)O | 312.3 |
| cyclopropyl | NC(CBr)CC1CC1 | N[CH]CBr + [CH2]C1CC1 | 312.6 |
| methoxycarbonyl | COC(=O)CC(N)CBr | [CH2]C(=O)OC + N[CH]CBr | 313.1 |
| methoxy | COCC(N)CBr | [CH2]OC + N[CH]CBr | 313.9 |
| tert-butyl | CC(C)(C)CC(N)CBr | [CH2]C(C)(C)C + N[CH]CBr | 314.9 |
| carbamoyl | NC(=O)CC(N)CBr | [CH2]C(N)=O + N[CH]CBr | 317.9 |
| hydroxy | NC(CO)CBr | N[CH]CBr + [CH2]O | 319.2 |
| chloro | NC(CCl)CBr | N[CH]CBr + [CH2]Cl | 320.6 |
| isopropyl | CC(C)CC(N)CBr | [CH2]C(C)C + N[CH]CBr | 320.8 |
| methyl | CCC(N)CBr | [CH2]C + N[CH]CBr | 321.2 |
| acetoxy | CC(=O)OCC(N)CBr | [CH2]OC(C)=O + N[CH]CBr | 322.1 |
| ethyl | CCCC(N)CBr | [CH2]CC + N[CH]CBr | 322.7 |
| aminomethyl | NCCC(N)CBr | [CH2]CN + N[CH]CBr | 323.1 |
| nitro | NC(CBr)C[N+](=O)[O-] | N[CH]CBr + [CH2][N+](=O)[O-] | 324.3 |
| benzyl | NC(CBr)CCc1ccccc1 | N[CH]CBr + [CH2]Cc1ccccc1 | 324.9 |
| bromo | NC(CBr)CBr | N[CH]CBr + [CH2]Br | 325.9 |
| H | CC(N)CBr | [CH3] + N[CH]CBr | 326.4 |
| hydroxymethyl | NC(CBr)CCO | N[CH]CBr + [CH2]CO | 331.5 |
| fluoro | NC(CF)CBr | N[CH]CBr + [CH2]F | 331.9 |
| trifluoromethyl | NC(CBr)CC(F)(F)F | N[CH]CBr + [CH2]C(F)(F)F | 332.4 |
| methylsulfonyl | CS(=O)(=O)CC(N)CBr | [CH2]S(C)(=O)=O + N[CH]CBr | 337.7 |

| substituent | molecule | product | bond dissociation enthalpy (kJ/mol) |
| --- | --- | --- | --- |
| 2-hydroxyethyl | N#CCCCCCCO | N#CC[CH]CCCCO + [H] | 413.6 |
| acetamido | CC(=O)NCCCCC#N | CC(=O)NCC[CH]CC#N + [H] | 415.7 |
| 2-oxopropyl | CC(=O)CCCCCC#N | CC(=O)CCC[CH]CC#N + [H] | 416.0 |
| methoxycarbonyl | COC(=O)CCCCC#N | COC(=O)CC[CH]CC#N + [H] | 416.9 |
| cyclopropyl | N#CCCCCC1CC1 | N#CC[CH]CCC1CC1 + [H] | 417.7 |
| aminomethyl | N#CCCCCCN | N#CC[CH]CCCN + [H] | 418.4 |
| hydroxymethyl | N#CCCCCCO | N#CC[CH]CCCO + [H] | 418.5 |
| tert-butyl | CC(C)(C)CCCCC#N | CC(C)(C)CC[CH]CC#N + [H] | 418.8 |
| carboxy | N#CCCCCC(=O)O | N#CC[CH]CCC(=O)O + [H] | 419.1 |
| vinyl | C=CCCCCC#N | C=CCC[CH]CC#N + [H] | 419.1 |
| acetoxy | CC(=O)OCCCCC#N | CC(=O)OCC[CH]CC#N + [H] | 419.2 |
| nitro | N#CCCCC[N+](=O)[O-] | N#CC[CH]CC[N+](=O)[O-] + [H] | 419.4 |
| methyl | CCCCCC#N | CCC[CH]CC#N + [H] | 419.5 |
| H | CCCCC#N | CC[CH]CC#N + [H] | 419.7 |
| fluoromethyl | N#CCCCCCF | N#CC[CH]CCCF + [H] | 419.8 |
| dimethylamino | CN(C)CCCCC#N | CN(C)CC[CH]CC#N + [H] | 419.8 |
| ethyl | CCCCCCC#N | CCCC[CH]CC#N + [H] | 420.0 |
| propargyl | C#CCCCCCC#N | C#CCCC[CH]CC#N + [H] | 420.1 |
| carboxymethyl | N#CCCCCCC(=O)O | N#CC[CH]CCCC(=O)O + [H] | 420.3 |
| mercapto | N#CCCCCS | N#CC[CH]CCS + [H] | 420.7 |
| fluoro | N#CCCCCF | N#CC[CH]CCF + [H] | 420.7 |

| substituent | molecule | product | bond dissociation enthalpy (kJ/mol) |
| --- | --- | --- | --- |
| H | CN(C)C(=O)CCC=O | CN(C)[C]=O + [CH2]CC=O | 361.2 |
| 4-cyanophenyl | CN(C)C(=O)CCC(=O)c1ccc(C#N)cc1 | CN(C)[C]=O + [CH2]CC(=O)c1ccc(C#N)cc1 | 365.3 |
| methyl | CC(=O)CCC(=O)N(C)C | [CH2]CC(C)=O + CN(C)[C]=O | 365.8 |
| acetyl | CC(=O)C(=O)CCC(=O)N(C)C | [CH2]CC(=O)C(C)=O + CN(C)[C]=O | 367.2 |
| hydroxymethyl | CN(C)C(=O)CCC(=O)CO | CN(C)[C]=O + [CH2]CC(=O)CO | 368.0 |
| cyanomethyl | CN(C)C(=O)CCC(=O)CC#N | CN(C)[C]=O + [CH2]CC(=O)CC#N | 371.6 |